## Conformers (computed, gas phase, atoms numbered as in the SMILES, hydrogens last, machine-learned potential, ±0.1 kcal/mol)

### CO[C@H]1C[C@@]2(/N=C/[C@]34CCC[C@H]3S4)COCC[C@@H]12

{"conformer": "1", "shape": "C1-O2-C3-C4 80°; C4-C5-N6-C7 152°; N6-C7-C8-C9 -7°", "relative_energy_kcal_per_mol": 0.00}
{"conformer": "2", "shape": "C1-O2-C3-C4 80°; C4-C5-N6-C7 157°; N6-C7-C8-C9 127°", "relative_energy_kcal_per_mol": 2.35}
{"conformer": "3", "shape": "C1-O2-C3-C4 74°; C4-C5-N6-C7 -139°; N6-C7-C8-C9 -7°", "relative_energy_kcal_per_mol": 2.85}
{"conformer": "4", "shape": "C1-O2-C3-C4 72°; C4-C5-N6-C7 -145°; N6-C7-C8-C9 -6°", "relative_energy_kcal_per_mol": 3.03}
{"conformer": "5", "shape": "C1-O2-C3-C4 -179°; C4-C5-N6-C7 -151°; N6-C7-C8-C9 -9°", "relative_energy_kcal_per_mol": 5.04}

### CN(C)c1cc(F)cc([C@H](O)[C@H]2CC[C@H]3CCN[C@@H]3CC2)c1

{"conformer": "1", "shape": "C1-N2-C4-C5 -165°; C8-C9-C10-O11 -129°; C9-C10-O11-H32 49°; C9-C10-C12-C13 -179°", "relative_energy_kcal_per_mol": 0.00}
{"conformer": "2", "shape": "C1-N2-C4-C5 -17°; C8-C9-C10-O11 -145°; C9-C10-O11-H32 51°; C9-C10-C12-C13 -64°", "relative_energy_kcal_per_mol": 0.45}
{"conformer": "3", "shape": "C1-N2-C4-C5 -17°; C8-C9-C10-O11 -127°; C9-C10-O11-H32 47°; C9-C10-C12-C13 173°", "relative_energy_kcal_per_mol": 0.94}
{"conformer": "4", "shape": "C1-N2-C4-C5 -163°; C8-C9-C10-O11 -160°; C9-C10-O11-H32 59°; C9-C10-C12-C13 58°", "relative_energy_kcal_per_mol": 1.00}
{"conformer": "5", "shape": "C1-N2-C4-C5 162°; C8-C9-C10-O11 -177°; C9-C10-O11-H32 -74°; C9-C10-C12-C13 65°", "relative_energy_kcal_per_mol": 1.18}

### CN(C)c1cc(F)cc([C@H](O)[C@H]2CC[C@@H]3CCN[C@H]3CC2)c1

{"conformer": "1", "shape": "C1-N2-C4-C5 163°; C8-C9-C10-O11 50°; C9-C10-O11-H32 48°; C9-C10-C12-C13 -179°", "relative_energy_kcal_per_mol": 0.00}
{"conformer": "2", "shape": "C1-N2-C4-C5 -165°; C8-C9-C10-O11 17°; C9-C10-O11-H32 59°; C9-C10-C12-C13 62°", "relative_energy_kcal_per_mol": 0.35}
{"conformer": "3", "shape": "C1-N2-C4-C5 -18°; C8-C9-C10-O11 -126°; C9-C10-O11-H32 47°; C9-C10-C12-C13 -180°", "relative_energy_kcal_per_mol": 0.39}
{"conformer": "4", "shape": "C1-N2-C4-C5 -163°; C8-C9-C10-O11 -125°; C9-C10-O11-H32 46°; C9-C10-C12-C13 178°", "relative_energy_kcal_per_mol": 0.50}
{"conformer": "5", "shape": "C1-N2-C4-C5 164°; C8-C9-C10-O11 19°; C9-C10-O11-H32 59°; C9-C10-C12-C13 66°", "relative_energy_kcal_per_mol": 0.57}